Calculated isomers (gas phase, 298.15 K, ±1 kJ/mol)

C8H16FN:

isomer,ΔH relative to the lowest isomer listed (kJ/mol)
CC(C)/C=C\N(C)CCF,19
CC(C)/C=C/N(C)CCF,0

C7H10BF3N4O5:

isomer,ΔH relative to the lowest isomer listed (kJ/mol)
OC[C@H]1[C@H](F)N[C@@H](B(O)O)[C@@]1(Oc1nnon1)C(F)F,10
OC[C@H]1[C@H](F)N[C@H](B(O)O)[C@]1(Oc1nnon1)C(F)F,0
OC[C@H]1[C@H](F)N[C@@H](B(O)O)[C@]1(Oc1nnon1)C(F)F,6
OC[C@H]1[C@H](F)N[C@H](B(O)O)[C@@]1(Oc1nnon1)C(F)F,1